Calculated enthalpies of homolysis (gas phase, 298.15 K, some bonds left out, from a machine-learned potential, ±0.5 kcal/mol)

**NCNC(=O)C(N)CF**

bond: radicals formed; enthalpy of homolysis (kcal/mol)
- C-N: [NH2] + [CH2]NC(=O)C(N)CF; 82.4
- C-N: [CH2]N + [NH]C(=O)C(N)CF; 95.5
- C-N: [NH]CN + NC([C]=O)CF; 99.2
- C-C: NCN[C]=O + N[CH]CF; 81.2
- C-N: NCNC(=O)[CH]CF + [NH2]; 84.7
- C-C: N[CH]C(=O)NCN + [CH2]F; 80.0
- C-F: [CH2]C(N)C(=O)NCN + [F]; 113.5
- N-H: [NH]CNC(=O)C(N)CF + [H]; 102.3
- C-H: N[CH]NC(=O)C(N)CF + [H]; 93.5
- N-H: NC[N]C(=O)C(N)CF + [H]; 111.5
- C-H: NCNC(=O)[C](N)CF + [H]; 87.9
- N-H: [NH]C(CF)C(=O)NCN + [H]; 100.8
- C-H: NCNC(=O)C(N)[CH]F + [H]; 100.3

**C=CC(=C)C=C[SiH3]**

- C-C: [CH]=C + C=[C]C=C[SiH3]; 102.4
- C-C: C=[C]C=C + [CH]=C[SiH3]; 101.2
- C-Si: [CH]=CC(=C)C=C + [SiH3]; 98.2
- C-H: [CH]=CC(=C)C=C[SiH3] + [H]; 111.9
- C-H: C=[C]C(=C)C=C[SiH3] + [H]; 100.7
- C-H: [CH]=C(C=C)C=C[SiH3] + [H]; 112.9
- C-H: C=CC(=C)[C]=C[SiH3] + [H]; 98.7
- C-H: C=CC(=C)C=[C][SiH3] + [H]; 104.1
- Si-H: C=CC(=C)C=C[SiH2] + [H]; 90.0

**C#CC1CCCC(C(C)(C)C)C1**

- C-C: [C]#C + CC(C)(C)C1C[CH]CCC1; 124.6
- C-C: C#CC1C[CH]CCC1 + C[C](C)C; 83.2
- C-C: C#CC1CCCC([C](C)C)C1 + [CH3]; 85.6
- C-H: [C]#CC1CCCC(C(C)(C)C)C1 + [H]; 133.0
- C-H: C#C[C]1CCCC(C(C)(C)C)C1 + [H]; 87.1
- C-H: C#CC1[CH]CCC(C(C)(C)C)C1 + [H]; 100.1
- C-H: C#CC1C[CH]CC(C(C)(C)C)C1 + [H]; 98.9
- C-H: C#CC1CC[CH]C(C(C)(C)C)C1 + [H]; 98.6
- C-H: C#CC1CCC[C](C(C)(C)C)C1 + [H]; 97.4
- C-H: C#CC1CCCC(C([CH2])(C)C)C1 + [H]; 101.8
- C-H: C#CC1[CH]C(C(C)(C)C)CCC1 + [H]; 99.3

**CC(=O)Nc1cocc1CN**

- C-C: [CH3] + NCc1cocc1N[C]=O; 89.3
- C-N: C[C]=O + [NH]c1cocc1CN; 84.5
- C-N: CC([NH])=O + NCc1[c]coc1; 119.5
- C-C: CC(=O)Nc1[c]coc1 + [CH2]N; 106.6
- C-N: [CH2]c1cocc1NC(C)=O + [NH2]; 77.4
- C-H: [CH2]C(=O)Nc1cocc1CN + [H]; 97.7
- N-H: CC(=O)[N]c1cocc1CN + [H]; 95.8
- C-H: CC(=O)Nc1[c]occ1CN + [H]; 121.5
- C-H: CC(=O)Nc1co[c]c1CN + [H]; 119.5
- C-H: CC(=O)Nc1cocc1[CH]N + [H]; 86.9
- N-H: CC(=O)Nc1cocc1C[NH] + [H]; 101.6

**N#CCCc1cccc(CN)c1**

- C-C: [C]#N + [CH2]Cc1cccc(CN)c1; 122.0
- C-C: [CH2]C#N + [CH2]c1cccc(CN)c1; 71.7
- C-C: [CH2]CC#N + NCc1c[c]ccc1; 104.4
- C-C: N#CCCc1c[c]ccc1 + [CH2]N; 95.9
- C-N: [CH2]c1cccc(CCC#N)c1 + [NH2]; 73.8
- C-H: N#C[CH]Cc1cccc(CN)c1 + [H]; 93.8
- C-H: N#CC[CH]c1cccc(CN)c1 + [H]; 89.9
- C-H: N#CCCc1[c]ccc(CN)c1 + [H]; 112.7
- C-H: N#CCCc1c[c]cc(CN)c1 + [H]; 112.5
- C-H: N#CCCc1cc[c]c(CN)c1 + [H]; 112.9
- C-H: N#CCCc1cccc([CH]N)c1 + [H]; 79.6
- N-H: N#CCCc1cccc(C[NH])c1 + [H]; 100.3
- C-H: N#CCCc1[c]c(CN)ccc1 + [H]; 112.6

**COCCC(=O)C=C(O)c1ccc(C)cc1**

- C-O: [CH3] + Cc1ccc(C(O)=CC(=O)CC[O])cc1; 84.2
- C-O: C[O] + [CH2]CC(=O)C=C(O)c1ccc(C)cc1; 86.2
- C-C: [CH2]OC + [CH2]C(=O)C=C(O)c1ccc(C)cc1; 80.3
- C-C: [CH2]COC + Cc1ccc(C(O)=C[C]=O)cc1; 89.0
- C-C: COCC[C]=O + [CH]=C(O)c1ccc(C)cc1; 110.7
- C-O: COCCC(=O)C=[C]c1ccc(C)cc1 + [OH]; 113.4
- C-C: COCCC(=O)C=C(O)c1cc[c]cc1 + [CH3]; 103.7
- C-H: [CH2]OCCC(=O)C=C(O)c1ccc(C)cc1 + [H]; 96.2
- C-H: CO[CH]CC(=O)C=C(O)c1ccc(C)cc1 + [H]; 94.3
- C-H: COC[CH]C(=O)C=C(O)c1ccc(C)cc1 + [H]; 91.8
- C-H: COCCC(=O)[C]=C(O)c1ccc(C)cc1 + [H]; 115.4
- O-H: COCCC(=O)C=C([O])c1ccc(C)cc1 + [H]; 96.3
- C-H: COCCC(=O)C=C(O)c1[c]cc(C)cc1 + [H]; 111.7
- C-H: COCCC(=O)C=C(O)c1c[c]c(C)cc1 + [H]; 112.6
- C-H: [CH2]c1ccc(C(O)=CC(=O)CCOC)cc1 + [H]; 88.1